Electron affinities of radicals (calculated, isolated molecules, 298.15 K, ±2 kJ/mol):

radical: anion, electron affinity (kJ/mol)
- OC([S])c1ccccc1: OC([S-])c1ccccc1, 254
- [CH2]C(=O)c1ccccc1: [CH2-]C(=O)c1ccccc1, 199